Electron affinities of radicals (calculated, gas phase, 298.15 K, ±0.5 kcal/mol):

| radical | anion | electron affinity (kcal/mol) |
| --- | --- | --- |
| [O]C(=O)CC(Cl)CC(=O)O | O=C([O-])CC(Cl)CC(=O)O | 103.7 |
| CCC(C)[CH]C(=O)OC | CCC(C)[CH-]C(=O)OC | 36.8 |
| CC(C)c1cccc(OCC[NH])c1 | CC(C)c1cccc(OCC[NH-])c1 | 24.2 |
| CC(C)C[N]S(=O)(=O)CCc1ccccc1 | CC(C)C[N-]S(=O)(=O)CCc1ccccc1 | 70.9 |
| CC(C)CNS(=O)(=O)[CH]Cc1ccccc1 | CC(C)CNS(=O)(=O)[CH-]Cc1ccccc1 | 47.9 |
| [CH2]C(=O)NCC(CO)C(C)C | [CH2-]C(=O)NCC(CO)C(C)C | 45.0 |
| CC(=O)[N]CC(CO)C(C)C | CC(=O)[N-]CC(CO)C(C)C | 72.1 |
| CC(=O)NCC(C[O])C(C)C | CC(=O)NCC(C[O-])C(C)C | 65.4 |
| [NH]CCOC(F)(F)F | [NH-]CCOC(F)(F)F | 29.5 |
| COCC(=O)NC(N)(OC#N)C([NH])c1nnn[nH]1 | COCC(=O)NC(N)(OC#N)C([NH-])c1nnn[nH]1 | 70.7 |
| COCC(=O)NC(N)(OC#N)C(N)C1=NN=N[N]1 | COCC(=O)NC(N)(OC#N)C(N)c1nnn[n-]1 | 117.3 |
| [C]#Cc1ccncc1C#N | [C-]#Cc1ccncc1C#N | 93.1 |